Effects of one substituent (calculated, gas phase, 298.15 K, from a machine-learned potential, ±3 kJ/mol)

Bond dissociation enthalpy

substituent,molecule,product,bond dissociation enthalpy (kJ/mol)
tert-butyl,C=Cc1cccc(S(=O)(=O)NCC(C)(C)C)c1,C=Cc1cc[c]c(S(=O)(=O)NCC(C)(C)C)c1 + [H],479.4
ethynyl,C#CCNS(=O)(=O)c1cccc(C=C)c1,C#CCNS(=O)(=O)c1[c]ccc(C=C)c1 + [H],479.4
isopropyl,C=Cc1cccc(S(=O)(=O)NCC(C)C)c1,C=Cc1cc[c]c(S(=O)(=O)NCC(C)C)c1 + [H],479.5
ethyl,C=Cc1cccc(S(=O)(=O)NCCC)c1,C=Cc1cc[c]c(S(=O)(=O)NCCC)c1 + [H],479.7
formyl,C=Cc1cccc(S(=O)(=O)NCC=O)c1,C=Cc1cc[c]c(S(=O)(=O)NCC=O)c1 + [H],480.7

substituent,molecule,product,bond dissociation enthalpy (kJ/mol)
H,CC(F)Br,C[C](F)Br + [H],412.0
4-fluorophenyl,Fc1ccc(CC(F)Br)cc1,F[C](Br)Cc1ccc(F)cc1 + [H],412.5
allyl,C=CCCC(F)Br,C=CCC[C](F)Br + [H],413.6
hydroxy,OCC(F)Br,OC[C](F)Br + [H],418.9
carboxy,O=C(O)CC(F)Br,O=C(O)C[C](F)Br + [H],419.9

Condensation of the acid with methylamine with CN

substituent,molecule,product,reaction enthalpy (kJ/mol)
trifluoromethoxy,CC(C)(C)N(OC(F)(F)F)C(=O)O,CNC(=O)N(OC(F)(F)F)C(C)(C)C + O,-40.3
carboxy,CC(C)(C)N(C(=O)O)C(=O)O,CNC(=O)N(C(=O)O)C(C)(C)C + O,-38.8
vinyl,C=CN(C(=O)O)C(C)(C)C,C=CN(C(=O)NC)C(C)(C)C + O,-22.8
4-fluorophenyl,CC(C)(C)N(C(=O)O)c1ccc(F)cc1,CNC(=O)N(c1ccc(F)cc1)C(C)(C)C + O,-22.0
H,CC(C)(C)NC(=O)O,CNC(=O)NC(C)(C)C + O,-11.7